**Reaction enthalpies from bond strengths, computed (gas phase, 298.15 K, bond dissociation enthalpies in kJ/mol, ±2 kJ/mol)**

CC=CC(=O)CF + Br (hydrogen bromide) -> CC=CC(=O)Br + CF (fluoromethane)
Broken: C-C in CC=CC(=O)CF 344.0, Br-H in Br (hydrogen bromide) 364.7
Formed: C-Br in CC=CC(=O)Br 287.5, C-H in CF (fluoromethane) 422.7
ΔH = 708.7 - 710.2 = -1.5 kJ/mol

CC=CC(=O)COC + O (water) -> CC=CO + COCC=O
Broken: C-C in CC=CC(=O)COC 403.6, O-H in O (water) 496.4
Formed: C-O in CC=CO 455.1, C-H in COCC=O 371.7
ΔH = 900.0 - 826.8 = 73.2 kJ/mol

CC=CC(=O)CS + O (water) -> CC=CO + O=CCS
Broken: C-C in CC=CC(=O)CS 406.9, O-H in O (water) 496.4
Formed: C-O in CC=CO 455.1, C-H in O=CCS 375.2
ΔH = 903.3 - 830.3 = 73.0 kJ/mol

CCC(=O)C=CCCl + Cl (hydrogen chloride) -> CCC(=O)Cl + C=CCCl
Broken: C-C in CCC(=O)C=CCCl 403.7, Cl-H in Cl (hydrogen chloride) 431.1
Formed: C-Cl in CCC(=O)Cl 354.6, C-H in C=CCCl 467.0
ΔH = 834.8 - 821.6 = 13.2 kJ/mol

CCC(=O)C=CCN + F (hydrogen fluoride) -> CF (fluoromethane) + CC(=O)C=CCN
Broken: C-C in CCC(=O)C=CCN 352.4, F-H in F (hydrogen fluoride) 570.3
Formed: C-F in CF (fluoromethane) 461.5, C-H in CC(=O)C=CCN 402.7
ΔH = 922.7 - 864.2 = 58.5 kJ/mol